**Enthalpies of isomers, computed (gas phase, 298.15 K)**

C10H16F3NO (±0.2 kcal/mol)

isomer: ΔH relative to the lowest isomer listed (kcal/mol)
CC(C)(C(F)(F)F)[C@]12CNC[C@@H]1CCO2: 25.2
CC(C)(C(F)(F)F)[C@]12CNC[C@H]1CCO2: 0.0

C18H24N4 (±0.3 kcal/mol)

CCc1[nH]ncc1/N=C\c1nccc2c1C[C@H](C(C)C)CC2: 3.9
CCc1[nH]ncc1/N=C/c1nccc2c1C[C@H](C(C)C)CC2: 0.0

C14H17N5O2 (±0.3 kcal/mol)

O[C@H](c1nnc2ccncc2n1)N1CC[C@H]2OCC[C@@H]2C1: 1.5
O[C@H](c1nnc2ccncc2n1)N1CC[C@@H]2OCC[C@@H]2C1: 0.0
O[C@H](c1nnc2ccncc2n1)N1CC[C@@H]2OCC[C@H]2C1: 1.5
O[C@H](c1nnc2ccncc2n1)N1CC[C@H]2OCC[C@H]2C1: 0.8

C11H12F3NO (±0.3 kcal/mol)

C/N=C(/Cc1ccc(C(F)(F)F)cc1)OC: 3.6
C/N=C(\Cc1ccc(C(F)(F)F)cc1)OC: 0.0

C12H14O3 (±0.7 kcal/mol)

COC(=O)C/C=C\c1cccc(CO)c1: 0.0
COc1cccc(/C=C/COC(C)=O)c1: 4.1

C11H18N4O2S2 (±0.3 kcal/mol)

NC[C@]1(S)CN[C@H](O[C@H]2Cc3nsnc3CCO2)C1: 1.5
NC[C@]1(S)CN[C@@H](O[C@H]2Cc3nsnc3CCO2)C1: 2.1
NC[C@]1(S)CN[C@@H](O[C@@H]2Cc3nsnc3CCO2)C1: 0.0
NC[C@]1(S)CN[C@H](O[C@@H]2Cc3nsnc3CCO2)C1: 1.9